**Computed reaction thermochemistry (gas phase, 298.15 K, machine-learned potential, ±3 kJ/mol)**

| reaction | type | ΔH (kJ/mol) |
| --- | --- | --- |
| C=NC(=O)CO + CC(=O)O -> C=NC(=O)COC(C)=O + O | reverse of the hydrolysis of the C(=O)-O bond | -7.7 |
| CNC(=O)COC(C)=O -> C=NC(=O)COC(C)=O + [H][H] | reverse of the hydrogenation of the C=N bond | 155.8 |
| C=NC(=O)COC(=O)CCl + Cl -> C=NC(=O)COC(C)=O + ClCl | reverse of the chlorination of a saturated carbon | 95.0 |
| C=NC(=O)COC=O + CC -> C=NC(=O)COC(C)=O + C | reverse of the exchange of groups with methane | -44.3 |
| CC1(C(CO)[Si](C)(C)C)CCC(O)(C(C)(C)Br)C1 -> C=C(C1(C)CCC(O)(C(C)(C)Br)C1)[Si](C)(C)C + O | reverse of the addition of water to the C=C bond | 20.3 |
| C=C(C1(C)C=C(C(C)(C)Br)CC1)[Si](C)(C)C + O -> C=C(C1(C)CCC(O)(C(C)(C)Br)C1)[Si](C)(C)C | reverse of the loss of water | -37.8 |
| C=C(C)C1(O)CCC(C)(C(=C)[Si](C)(C)C)C1 + Br -> C=C(C1(C)CCC(O)(C(C)(C)Br)C1)[Si](C)(C)C | reverse of the loss of hydrogen bromide | -89.1 |
| CC(C1(C)CCC(O)(C(C)(C)Br)C1)[Si](C)(C)C -> C=C(C1(C)CCC(O)(C(C)(C)Br)C1)[Si](C)(C)C + [H][H] | reverse of the hydrogenation of the C=C bond | 115.4 |
| C#CCN + COc1cccc(C(=O)O)c1 -> C#CCNC(=O)c1cccc(OC)c1 + O | reverse of the hydrolysis of the C(=O)-N bond | -17.5 |
| C#CCNC(=O)c1ccc(Cl)c(OC)c1 + Cl -> C#CCNC(=O)c1cccc(OC)c1 + ClCl | reverse of the chlorination of the aromatic ring | 115.3 |
| C#CCNC(=O)c1cc(OC)ccc1Cl + Cl -> C#CCNC(=O)c1cccc(OC)c1 + ClCl | reverse of the chlorination of the aromatic ring | 111.8 |
| C#CC(Cl)NC(=O)c1cccc(OC)c1 + Cl -> C#CCNC(=O)c1cccc(OC)c1 + ClCl | reverse of the chlorination of a saturated carbon | 116.2 |
| CCS(=O)(=O)NCC(=O)OC + O -> CCS(=O)(=O)NCC(=O)O + CO | reverse of the esterification with methanol | 22.3 |
| CCS(=O)(=O)NC + O=C=O -> CCS(=O)(=O)NCC(=O)O | reverse of the loss of carbon dioxide | 26.2 |
| CCS(=O)(=O)NC(Cl)C(=O)O + Cl -> CCS(=O)(=O)NCC(=O)O + ClCl | reverse of the chlorination of a saturated carbon | 115.3 |
| CC(=O)O + CCS(=O)(=O)NC -> CCS(=O)(=O)NCC(=O)O + C | reverse of the exchange of groups with methane | -11.8 |
| CC + CC(OC=O)[N+](=O)[O-] -> CC(=O)OC(C)[N+](=O)[O-] + C | reverse of the exchange of groups with methane | -47.0 |
| CC(=O)O + CC(O)[N+](=O)[O-] -> CC(=O)OC(C)[N+](=O)[O-] + O | reverse of the hydrolysis of the C(=O)-O bond | 0.1 |
| CC(=O)OC(C)N + 2 O -> CC(=O)OC(C)[N+](=O)[O-] + 3 [H][H] | reverse of the reduction of the nitro group with hydrogen | 458.1 |
| CC(=O)OC(CCl)[N+](=O)[O-] + Cl -> CC(=O)OC(C)[N+](=O)[O-] + ClCl | reverse of the chlorination of a saturated carbon | 99.9 |
| CC(=O)ONCS(C)=O + O -> CSCNOC(C)=O + OO | reverse of the oxidation of the sulfur atom with hydrogen peroxide | 205.6 |
| CC + CSCNOC=O -> CSCNOC(C)=O + C | reverse of the exchange of groups with methane | -44.8 |
| CSCNOC(=O)CCl + Cl -> CSCNOC(C)=O + ClCl | reverse of the chlorination of a saturated carbon | 85.0 |
| CC(=O)ONCSCCl + Cl -> CSCNOC(C)=O + ClCl | reverse of the chlorination of a saturated carbon | 115.7 |
| C=CC=C(OCCl)C(=O)Cl + Cl -> C=CC=C(OC)C(=O)Cl + ClCl | reverse of the chlorination of a saturated carbon | 130.3 |
| CCC=C(OC)C(=O)Cl -> C=CC=C(OC)C(=O)Cl + [H][H] | reverse of the hydrogenation of the C=C bond | 109.8 |
| C=CC(Br)C(Br)(OC)C(=O)Cl -> C=CC=C(OC)C(=O)Cl + BrBr | reverse of the addition of bromine to the C=C bond | 78.4 |
| COC(=CCCO)C(=O)Cl -> C=CC=C(OC)C(=O)Cl + O | reverse of the addition of water to the C=C bond | 18.9 |
| CCOC1(OC)CCC(S)CC1 + COC -> COCCOC1(OC)CCC(S)CC1 + C | reverse of the exchange of groups with methane | -16.9 |
| COCCOC1(OC)CCC(S)CC1Cl + Cl -> COCCOC1(OC)CCC(S)CC1 + ClCl | reverse of the chlorination of a saturated carbon | 119.9 |
| CCOC + COC1(OC)CCC(S)CC1 -> COCCOC1(OC)CCC(S)CC1 + C | reverse of the exchange of groups with methane | -17.1 |
| COCCOC1(OCCl)CCC(S)CC1 + Cl -> COCCOC1(OC)CCC(S)CC1 + ClCl | reverse of the chlorination of a saturated carbon | 131.1 |